**Calculated acidities (gas phase, 298.15 K, ±2 kJ/mol)**

COC(=O)CF:

ion formed: atom; deprotonation enthalpy (kJ/mol)
COC(=O)[CH-]F: C; 1550.5

COC(=O)C[SiH3]:

COC(=O)[CH-][SiH3]: C; 1493.2

COC(=O)Cc1ccc(C#N)cc1:

COC(=O)[CH-]c1ccc(C#N)cc1: C; 1413.9

COC(=O)Cc1ccc(Cl)cc1:

COC(=O)[CH-]c1ccc(Cl)cc1: C; 1454.4

COC(=O)Cc1cccs1:

COC(=O)[CH-]c1cccs1: C; 1464.9

COCC(=O)C(=O)O:

COCC(=O)C(=O)[O-]: O; 1389.9
CO[CH-]C(=O)C(=O)O: C; 1406.4

COCC(=O)CC1CCC1:

COCC(=O)[CH-]C1CCC1: C; 1509.2
CO[CH-]C(=O)CC1CCC1: C; 1519.1

COCC(=O)CF:

CO[CH-]C(=O)CF: C; 1494.8
COCC(=O)[CH-]F: C; 1504.0

COCCC(=O)C(F)(F)F:

COC[CH-]C(=O)C(F)(F)F: C; 1440.0

COCCC(=O)c1ccc(C#N)cc1:

COC[CH-]C(=O)c1ccc(C#N)cc1: C; 1440.2

COCCC=O:

COC[CH-]C=O: C; 1496.4